**Reaction enthalpies from bond strengths (computed, isolated molecules, 298.15 K, bond dissociation enthalpies in kJ/mol, ±2 kJ/mol)**

CN(C=CCO)CCCl + methane, C → CN(C)CCCl + allyl alcohol, C=CCO: ΔH 49.6 kJ/mol
  broken: N-C in CN(C=CCO)CCCl 401.0, C-H in methane, C 438.0
  formed: N-C in CN(C)CCCl 324.3, C-H in allyl alcohol, C=CCO 465.1